**Geometry (calculated, isolated molecules, Å, at the energy minimum)**

27
C10H16S
H -2.8706 -0.5035 0.1982
C -1.1669 -0.4050 2.3078
C -1.6509 -0.0153 -1.5201
H -2.1855 -0.1716 2.6178
H 3.1215 -0.7850 1.5866
H 1.1507 0.5685 1.1735
C 2.9151 -1.3858 0.7031
H -0.4811 0.0672 3.0122
C -0.9253 0.0912 0.8903
H -1.0268 -1.4826 2.3789
C 0.5568 2.0273 -0.9277
H 0.1026 -1.1442 -2.0461
H -2.2823 -0.5396 -2.2385
H -0.0597 0.3667 -2.9383
C 0.5457 -0.0052 0.4673
C 0.3874 3.2214 -0.8928
H 3.3011 -0.8854 -0.1826
S 1.1507 -1.7200 0.5640
H -1.6068 -1.6738 -0.1390
H 0.2450 4.2731 -0.8669
C 0.7468 0.5735 -0.9513
C -0.1952 -0.0977 -1.9615
H -1.9699 1.0302 -1.5155
H -1.1597 1.1608 0.8602
H 1.7778 0.3851 -1.2589
C -1.8321 -0.6023 -0.1241
H 3.4116 -2.3479 0.8036

Structure: C#C[C@@H]1CCC[C@@H](C)[C@H]1SC

41
C15H17BrN8
C -1.3513 -0.7930 1.3799
N -0.1707 -2.3534 -1.5479
H 1.4629 -3.0051 -4.8819
C 0.6608 -1.5113 -2.1521
C -1.5869 2.3555 -0.6161
H 0.4940 0.0804 3.6320
H 3.2602 0.1996 0.9968
C 0.1301 -3.7360 -3.3370
N 1.1739 -0.3728 -0.3147
H 3.2699 0.8495 -1.4204
C -1.6440 1.3343 2.6553
N 3.4722 1.5202 -0.6892
C 2.8452 1.1159 0.5652
H -0.1145 -4.6764 -3.8079
N -0.4488 -3.4988 -2.1669
C 0.9950 -2.8130 -3.9256
C 0.5609 0.9657 1.6671
N 1.2595 -1.6606 -3.3344
N -2.3923 1.9954 -1.6510
C -2.1678 1.8374 3.6180
H -2.6171 2.5440 -2.4602
H 2.9829 1.9176 1.2924
H -1.5884 -1.2251 2.3480
C -2.3826 0.3191 -0.4118
H -2.4580 -1.8471 -0.1988
H -0.5058 -1.3312 0.9535
H 0.9990 1.7081 -0.3241
Br -4.2558 -0.9964 1.2761
C 1.1318 0.0533 2.7494
N -2.8955 0.7482 -1.5556
C -2.5060 -0.9293 0.3744
N 0.8795 -0.2519 -1.5174
H -2.6556 2.2730 4.4541
H 0.6639 2.0000 2.0083
H 2.1269 0.3766 3.0500
H 1.2014 -0.9768 2.4036
C 1.3466 0.9232 0.3490
C -0.9713 0.7298 1.4961
C -1.5587 1.2603 0.2137
H 4.4776 1.5454 -0.5868
H -1.1233 3.3256 -0.5831

Structure: C#C[C@@]1([C@@H](C)[C@@H](CN)/N=N/c2nccnn2)C[C@@H](Br)c2n[nH]cc21

48
C14H29N3OS
C -0.0579 1.5273 -3.1136
O -0.7702 0.4632 -1.0343
H 0.1126 -3.6878 -0.6690
C -0.2084 -0.2303 1.1680
C -1.7431 -0.3153 3.1337
H -2.8776 -0.6650 -0.0755
C 1.4479 1.3329 -2.9930
H -2.7444 -0.1189 3.5196
H -0.5494 -3.1303 0.7196
H -1.4601 -1.7790 -0.7499
H 3.9190 -0.5253 1.7673
H -3.1864 1.5405 1.8035
H -1.0429 0.2827 3.7146
C 0.0287 -0.4735 -0.3455
H 1.7467 0.4258 -3.5274
C -2.7218 -0.9161 0.9727
C -1.6886 0.0039 1.6325
C 0.7144 0.8544 1.7618
C -2.1695 1.4435 1.4181
H 0.1955 1.3441 2.5819
H 1.8016 -0.5714 2.9326
H 1.9672 2.1744 -3.4551
H 2.1672 -1.8915 0.6020
H -0.2110 0.7862 -5.0144
H 2.4571 1.0513 3.0017
C 2.0264 0.3109 2.3238
H -1.5517 2.1676 1.9458
H 1.5636 -0.9958 -1.6998
S 2.0912 1.2597 -1.3120
H 0.0937 -1.1742 1.6352
H -2.1706 1.7008 0.3628
H -1.5140 -1.3678 3.3134
C 2.5743 -0.9767 0.1743
N -0.5056 1.6106 -4.5033
H -0.3374 2.4559 -2.6129
H -0.4792 -0.5719 -2.8169
H 3.4323 -1.2618 -0.4371
H 3.4572 0.8705 0.8272
N 0.0666 -2.8905 -0.0509
C 1.5270 -0.3917 -0.7912
H 0.9052 1.6344 1.0233
H -3.6794 -0.7883 1.4802
C 3.0690 -0.0468 1.2761
N -0.4520 -1.7977 -0.8037
C -0.8314 0.3969 -2.4561
H -0.0761 2.4016 -4.9647
H -1.8807 0.5004 -2.7323
H -2.4547 -1.9720 1.0670

Structure: CC(C)(C)[C@@H]1CCCC[C@@H]2SC[C@@H](N)CO[C@@]21NN

48
C14H29N3OS
H 1.1822 -1.6121 0.2381
H -2.1243 1.6410 -1.2031
H -1.4661 -4.2447 -1.2697
S 1.9425 -1.6277 -1.9939
H 1.9225 0.0552 3.4638
O -0.6141 -0.2954 -1.4377
H 1.0457 -3.6161 -2.8311
H -0.9662 -1.9086 -0.1596
H 0.3812 1.5082 2.6566
H -0.4275 3.3533 1.7937
N 0.9767 1.3820 -1.2843
C 2.9675 -0.4753 1.6685
H 0.8356 -3.5303 -1.0843
H 3.7753 0.1537 2.0471
N 0.1588 2.0686 -2.2287
C 1.5390 -0.8135 -0.4173
H 1.5363 1.7351 1.3801
H -0.1519 3.2478 0.0712
H -1.4517 -4.3676 -2.8875
C -0.8939 3.0774 0.8484
H -2.5801 0.4107 2.2373
H -3.3027 2.1029 0.0239
C -1.3949 1.6265 0.8762
H -0.6477 -0.3441 1.1712
C -0.2145 0.5978 0.8110
H -1.7337 3.7553 0.6894
H 3.2634 -1.5094 1.8574
C 0.8711 0.9974 1.8327
H 1.7474 1.0327 -1.8390
H 2.9001 0.8251 -0.0450
C 2.8451 -0.2405 0.1670
H -2.8585 0.4131 -0.1835
H -2.2744 -1.4557 -1.2512
H -0.3678 2.7769 -1.7402
H 3.6925 -0.7058 -0.3356
C -0.7332 -2.5763 -2.2017
C -2.4711 1.4316 -0.1982
C 1.6752 -0.1651 2.4246
C 0.7288 -2.9644 -2.0154
H -0.5025 1.4173 -2.6364
C 0.3925 0.2360 -0.5802
C -1.1913 -1.5557 -1.1715
H -2.9377 2.1360 2.3031
H -0.8595 -2.1149 -3.1822
N -1.6301 -3.7269 -2.1255
H 1.0374 -1.0525 2.4562
H -1.4887 1.5149 3.0779
C -2.1328 1.4059 2.2072

Structure: CC(C)(C)[C@@H]1CCCC[C@@H]2SC[C@@H](N)CO[C@]21NN

48
C14H29N3OS
H -0.9442 3.8488 -0.5691
C -0.6312 -1.7977 1.7267
H -1.8374 2.8513 1.9100
C -0.0916 -0.4160 -0.2483
H -1.1024 -2.4231 0.9681
C -0.1263 3.5763 0.0957
C -0.1665 0.7411 -3.1010
H 1.1423 1.2711 -0.6598
H 2.3633 -3.4615 1.8138
H 1.9518 0.9203 -2.6609
H -1.6649 1.5478 -1.7722
H 0.6046 2.8179 2.4977
C -0.5756 1.5381 -1.8549
N -1.2074 -1.0048 -0.9402
H -2.8585 0.0845 -0.8967
H 0.6474 -1.8392 -2.7161
H 0.7656 -2.1293 3.3290
H -0.8552 -0.0849 -3.2658
H 0.7716 1.0762 2.2515
C 1.1938 -1.1118 -0.7702
H -0.1415 4.2705 0.9366
C -1.6582 2.0165 1.2296
C 1.7299 -2.6311 1.5062
C 0.7901 2.0394 1.7554
H -0.2826 2.5693 -2.0353
H -0.2279 -4.4271 1.8339
O -0.1834 -0.5673 1.1837
H -1.7738 1.0946 1.7937
C -0.2550 2.1424 0.6360
C 1.2507 0.1796 -3.0565
C 0.4868 -2.6016 2.3840
H -2.4537 -0.5167 0.5588
H -1.3924 -1.5591 2.4769
H 2.3588 -1.5649 -2.4779
H 2.2959 -1.7065 1.6066
C 1.3715 -1.1381 -2.2929
H -0.7449 -3.9556 3.3010
H -1.0909 -2.0083 -0.9792
H 0.8157 3.7207 -0.4374
H 1.5749 -0.0248 -4.0787
H 2.0315 -0.5809 -0.3125
N -2.5062 -0.7394 -0.4295
H -0.2550 1.4075 -3.9615
H 1.7923 2.2041 1.3521
C 0.0658 1.1268 -0.5192
H -2.4250 2.0608 0.4549
S 1.3857 -2.8513 -0.2558
N 0.0618 -3.9646 2.6896

Structure: CC(C)(C)[C@@H]1CCCC[C@@H]2SC[C@H](N)CO[C@]21NN

20
C6H11NO2
H 1.3317 0.6588 2.2689
N 0.1841 -0.5113 -0.7359
H 1.5793 -0.9603 -2.2809
C 1.1430 0.0251 0.1663
H 2.1335 -0.4368 0.1559
O 1.1793 1.4343 0.2805
H -1.2099 2.6974 0.9383
H -0.4494 -1.9641 0.6298
H 0.8555 0.6638 -2.3220
C -0.7800 0.7572 1.7045
C 0.6596 -0.3836 -2.1060
C 0.6900 0.6802 1.3961
H -2.6417 1.6790 1.2820
H -0.1082 -0.7445 -2.7872
H 0.8071 -2.5366 -0.4916
H -0.8527 -2.2889 -1.0614
O -1.2079 0.0648 2.6030
H -1.6008 1.3762 -0.1439
C -1.6269 1.6913 0.8975
C -0.0856 -1.9024 -0.3940

Structure: CC(=O)[C@@H]1O[C@@H]1N(C)C